Molecules relaxed and distorted: computed positions (Å); atoms in the order of the SMILES, hydrogens last

**C/N=C(\F)Cc1ccc(C(F)(F)F)cc1**

Relaxed:
24
positions
C -0.819 1.810 3.821
N -1.356 0.872 2.851
C -1.415 1.181 1.643
F -0.994 2.380 1.158
C -1.917 0.300 0.546
C -0.789 -0.172 -0.338
C -0.608 0.345 -1.614
C 0.442 -0.094 -2.416
C 1.319 -1.053 -1.930
C 2.444 -1.566 -2.775
F 2.597 -0.865 -3.901
F 3.611 -1.526 -2.118
F 2.251 -2.844 -3.131
C 1.152 -1.576 -0.650
C 0.101 -1.136 0.139
H 0.073 1.370 4.263
H -1.551 1.931 4.616
H -0.571 2.784 3.405
H -2.647 0.855 -0.043
H -2.416 -0.545 1.014
H -1.288 1.098 -1.990
H 0.576 0.309 -3.408
H 1.839 -2.323 -0.278
H -0.032 -1.538 1.135

6.340 eV higher:
24
positions
C -0.829 1.994 3.722
N -1.322 0.887 2.822
C -1.377 1.117 1.595
F -0.988 2.342 1.267
C -1.963 0.494 0.513
C -0.814 -0.304 -0.328
C -0.631 0.208 -1.552
C 0.445 -0.189 -2.494
C 1.319 -1.028 -1.989
C 2.388 -1.626 -2.715
F 2.566 -0.801 -3.942
F 3.633 -1.568 -2.086
F 2.285 -2.819 -3.100
C 1.195 -1.583 -0.516
C 0.089 -1.023 0.215
H 0.094 1.362 4.316
H -1.575 1.926 4.513
H -0.577 2.742 3.388
H -2.708 0.859 0.022
H -2.378 -0.480 0.927
H -1.312 1.081 -1.909
H 0.457 0.294 -3.344
H 1.739 -2.330 -0.186
H -0.040 -1.599 1.131

**CO[C@](O)(CSC)C(C)(C)C**

Relaxed:
29
positions
C 1.851 0.408 2.164
O 0.982 -0.498 1.519
C 0.412 -0.043 0.305
O 1.404 0.254 -0.636
C -0.482 1.194 0.590
S 0.296 2.803 0.303
C -0.232 3.087 -1.399
C -0.401 -1.242 -0.239
C -0.973 -0.918 -1.619
C 0.527 -2.451 -0.374
C -1.538 -1.590 0.721
H 1.326 1.298 2.524
H 2.262 -0.120 3.020
H 2.669 0.717 1.513
H 1.663 1.175 -0.493
H -0.799 1.164 1.630
H -1.378 1.169 -0.025
H 0.224 4.019 -1.724
H -1.314 3.182 -1.447
H 0.101 2.277 -2.044
H -1.517 -1.787 -1.991
H -1.675 -0.084 -1.599
H -0.177 -0.683 -2.324
H 1.372 -2.220 -1.022
H 0.908 -2.760 0.595
H -0.029 -3.282 -0.813
H -1.153 -1.810 1.715
H -2.269 -0.785 0.801
H -2.064 -2.473 0.353

6.108 eV higher:
29
positions
C 1.922 0.517 2.061
O 0.994 -0.620 1.558
C 0.512 0.007 0.277
O 1.396 0.326 -0.704
C -0.406 1.186 0.515
S 0.298 2.978 0.328
C -0.190 3.137 -1.345
C -0.368 -1.305 -0.218
C -0.926 -0.863 -1.605
C 0.471 -2.500 -0.374
C -1.635 -1.584 0.672
H 1.368 1.311 2.554
H 2.290 -0.038 2.959
H 2.685 0.607 1.563
H 1.662 1.143 -0.551
H -0.855 1.019 1.507
H -1.306 1.087 0.184
H 0.212 3.894 -1.628
H -1.234 3.083 -1.488
H 0.078 2.315 -2.160
H -1.566 -1.853 -2.040
H -1.615 -0.132 -1.564
H -0.254 -0.780 -2.356
H 1.417 -2.125 -0.985
H 0.957 -2.725 0.609
H 0.018 -3.299 -0.742
H -1.085 -1.761 1.749
H -2.262 -0.812 0.737
H -2.054 -2.523 0.308

**CC(=O)/C=N/C(=O)Cc1ccc(C(F)(F)F)cc1**

Relaxed:
28
positions
C 1.334 -3.847 -0.921
C 0.019 -3.134 -0.843
O -0.864 -3.250 -1.666
C -0.219 -2.218 0.321
N 0.680 -2.047 1.202
C 0.416 -1.189 2.290
O -0.257 -1.530 3.229
C 1.095 0.160 2.172
C 0.428 0.968 1.087
C 1.033 1.137 -0.157
C 0.388 1.837 -1.169
C -0.876 2.367 -0.938
C -1.552 3.166 -2.012
F -2.884 3.115 -1.909
F -1.206 4.461 -1.954
F -1.226 2.734 -3.235
C -1.492 2.205 0.298
C -0.840 1.505 1.304
H 2.144 -3.121 -0.973
H 1.343 -4.487 -1.797
H 1.494 -4.432 -0.016
H -1.195 -1.729 0.342
H 1.007 0.651 3.139
H 2.148 0.010 1.937
H 2.014 0.718 -0.336
H 0.859 1.964 -2.132
H -2.476 2.617 0.470
H -1.320 1.369 2.264

2.440 eV higher:
28
positions
C 1.336 -3.856 -0.913
C 0.025 -3.124 -0.774
O -0.919 -3.342 -1.633
C -0.290 -2.229 0.334
N 0.695 -2.015 1.241
C 0.426 -1.143 2.309
O -0.347 -1.467 3.235
C 1.046 0.163 2.193
C 0.399 0.961 1.120
C 1.032 1.195 -0.186
C 0.405 1.883 -1.224
C -0.870 2.382 -0.944
C -1.447 3.186 -2.105
F -2.949 3.046 -1.937
F -1.205 4.444 -1.888
F -1.289 2.672 -3.263
C -1.536 2.168 0.332
C -0.788 1.514 1.282
H 2.144 -3.171 -0.901
H 1.423 -4.466 -1.861
H 1.510 -4.425 -0.035
H -1.170 -1.729 0.353
H 1.021 0.664 3.128
H 2.119 0.023 1.871
H 2.072 0.682 -0.381
H 0.825 1.967 -2.151
H -2.434 2.684 0.433
H -1.278 1.415 2.197

**CC#Cc1cccc(/C=C/N)c1**

10.727 eV higher:
23
positions
C -3.193 3.525 0.032
C -2.365 2.428 0.100
C -1.766 1.405 0.440
C -1.012 0.111 0.785
C -1.671 -0.727 1.524
C -1.133 -1.997 1.747
C 0.200 -2.231 0.992
C 0.822 -1.135 0.407
C 2.084 -1.525 -0.276
C 2.636 -0.771 -1.291
N 4.040 -0.923 -1.981
C 0.396 0.054 0.022
H -2.451 4.385 -0.360
H -3.878 3.670 -0.865
H -3.554 3.922 0.945
H -2.807 -0.607 1.892
H -1.367 -2.820 2.201
H 0.754 -3.334 1.393
H 2.666 -2.192 0.093
H 2.131 -0.134 -1.991
H 4.605 -1.797 -1.699
H 4.225 -0.713 -2.743
H 0.462 0.624 -0.501

Relaxed:
23
positions
C -3.106 3.706 -0.041
C -2.397 2.451 0.183
C -1.809 1.412 0.370
C -1.110 0.182 0.591
C -1.686 -0.828 1.369
C -0.985 -2.004 1.591
C 0.275 -2.188 1.035
C 0.866 -1.198 0.242
C 2.185 -1.443 -0.342
C 2.711 -0.757 -1.367
N 3.998 -0.920 -1.864
C 0.160 -0.007 0.044
H -2.427 4.470 -0.415
H -3.905 3.575 -0.768
H -3.548 4.069 0.886
H -2.666 -0.677 1.797
H -1.422 -2.784 2.199
H 0.811 -3.111 1.210
H 2.757 -2.259 0.088
H 2.152 0.034 -1.849
H 4.455 -1.772 -1.582
H 4.095 -0.753 -2.851
H 0.599 0.801 -0.525

**C/C(=C/N)N(C)C**

8.456 eV higher:
19
positions
C -1.426 0.083 -1.096
C -0.564 0.461 -0.215
C 0.134 1.656 -0.618
N 1.491 2.177 0.283
N 0.135 -0.451 0.770
C -0.662 -1.120 1.286
C 1.056 -1.249 -0.082
H -1.742 0.930 -2.066
H -1.262 -0.907 -1.667
H -2.391 -0.095 -0.708
H 0.126 2.306 -1.355
H 1.694 3.057 0.420
H 1.642 1.607 0.957
H -1.292 -1.840 0.880
H -1.289 -0.444 1.757
H -0.117 -1.680 2.291
H 1.708 -1.854 0.672
H 2.035 -0.588 -0.473
H 0.798 -2.031 -0.776

Relaxed:
19
positions
C -1.521 0.053 -1.149
C -0.321 0.506 -0.372
C 0.293 1.673 -0.606
N 1.475 2.063 0.030
N 0.260 -0.359 0.614
C -0.712 -1.110 1.386
C 1.260 -1.243 0.026
H -1.780 0.793 -1.904
H -1.335 -0.896 -1.659
H -2.393 -0.091 -0.510
H -0.068 2.336 -1.380
H 1.542 3.056 0.180
H 1.602 1.547 0.891
H -1.246 -1.865 0.794
H -1.443 -0.428 1.819
H -0.198 -1.622 2.199
H 1.750 -1.811 0.817
H 2.010 -0.648 -0.491
H 0.823 -1.956 -0.687

**COC[C@H]1C(=O)OC[C@@H]1c1ccc(C#N)cc1**

Relaxed:
30
positions
C -1.611 1.871 3.106
O -0.569 1.463 2.246
C -0.816 1.852 0.915
C 0.432 1.585 0.107
C 1.578 2.505 0.499
O 1.516 3.651 0.825
O 2.749 1.827 0.411
C 2.514 0.489 -0.053
C 1.048 0.197 0.267
C 0.411 -0.884 -0.559
C 0.423 -0.839 -1.955
C -0.191 -1.830 -2.705
C -0.832 -2.890 -2.059
C -1.470 -3.918 -2.830
N -1.987 -4.745 -3.453
C -0.853 -2.947 -0.666
C -0.234 -1.948 0.071
H -2.566 1.430 2.803
H -1.709 2.959 3.110
H -1.359 1.528 4.105
H -1.663 1.291 0.504
H -1.048 2.921 0.866
H 0.216 1.785 -0.947
H 2.715 0.452 -1.124
H 3.207 -0.168 0.464
H 0.974 -0.073 1.320
H 0.909 -0.020 -2.469
H -0.181 -1.789 -3.784
H -1.352 -3.768 -0.171
H -0.253 -1.989 1.152

3.172 eV higher:
30
positions
C -1.537 1.881 3.089
O -0.631 1.364 2.214
C -0.758 1.868 0.905
C 0.462 1.542 0.077
C 1.517 2.484 0.518
O 1.463 3.691 0.829
O 2.782 1.799 0.409
C 2.408 0.551 -0.096
C 1.100 0.152 0.339
C 0.420 -0.915 -0.530
C 0.432 -0.823 -1.902
C -0.232 -1.871 -2.742
C -0.800 -2.851 -2.028
C -1.492 -3.917 -2.824
N -1.992 -4.788 -3.440
C -0.846 -3.016 -0.678
C -0.308 -2.018 0.073
H -2.609 1.414 2.815
H -1.651 2.945 3.055
H -1.323 1.544 4.113
H -1.686 1.310 0.560
H -0.997 2.909 0.858
H 0.214 1.756 -0.962
H 2.648 0.522 -1.083
H 3.225 -0.142 0.546
H 0.974 -0.080 1.249
H 1.025 -0.031 -2.484
H -0.162 -1.750 -3.797
H -1.309 -3.752 -0.247
H -0.163 -2.020 1.103